Computed positions (Å) and forces (eV/Å, ±0.009), a distorted molecule. Atoms in the order of the SMILES, hydrogens last

# COCC(=O)/C=C(/O)c1cccs1

Energy above the relaxed shape: 1.633 eV

| atom | x (Å) | y (Å) | z (Å) | Fx (eV/Å) | Fy (eV/Å) | Fz (eV/Å) |
| --- | --- | --- | --- | --- | --- | --- |
| C1 | -0.477 | -1.853 | 2.844 | -0.789 | -2.494 | 2.486 |
| O2 | -0.204 | -0.618 | 3.346 | 0.100 | 3.226 | -0.446 |
| C3 | -0.932 | 0.394 | 2.666 | -1.144 | 0.112 | 0.177 |
| C4 | -0.611 | 0.695 | 1.228 | 1.054 | -1.764 | -1.413 |
| O5 | -1.491 | 1.067 | 0.480 | -0.102 | 0.555 | 0.233 |
| C6 | 0.771 | 0.301 | 0.794 | -4.279 | 1.968 | 9.494 |
| C7 | 1.295 | 0.288 | -0.310 | 4.074 | -2.138 | -9.648 |
| O8 | 2.622 | -0.180 | -0.330 | 0.243 | 0.834 | -2.867 |
| C9 | 0.670 | 0.327 | -1.706 | 0.861 | 0.016 | 1.810 |
| C10 | -0.299 | 1.175 | -2.144 | -0.450 | 1.662 | 0.264 |
| C11 | -0.618 | 1.061 | -3.529 | 3.588 | -4.295 | 1.248 |
| C12 | 0.121 | -0.039 | -4.068 | -0.591 | 1.384 | -0.197 |
| S13 | 1.258 | -0.773 | -2.931 | -1.740 | 1.192 | -0.596 |
| H14 | 0.187 | -2.502 | 3.447 | -0.566 | -0.098 | -0.375 |
| H15 | -1.544 | -2.127 | 3.073 | 0.798 | 0.039 | -0.459 |
| H16 | -0.236 | -2.048 | 1.842 | 0.200 | 0.234 | -1.703 |
| H17 | -0.947 | 1.355 | 3.159 | 0.769 | 0.122 | 0.765 |
| H18 | -2.006 | 0.195 | 2.615 | -0.086 | -0.614 | 0.197 |
| H19 | 1.407 | 0.205 | 1.684 | 0.003 | -0.316 | -0.552 |
| H20 | 2.962 | -0.094 | -1.301 | -0.800 | -0.137 | 2.645 |
| H21 | -0.711 | 1.969 | -1.480 | 0.355 | -0.955 | -0.676 |
| H22 | -1.235 | 1.663 | -4.067 | -1.700 | 1.383 | -1.338 |
| H23 | 0.071 | -0.364 | -5.124 | 0.205 | 0.081 | 0.950 |